Computed enthalpies of isomers (isolated molecules, 298.15 K)

C14H27N2OPS (±0.3 kcal/mol)

isomer: enthalpy above the lowest of these (kcal/mol)
- CC(=O)N[C@@H]1C[C@@]1(N)S[C@H]1C[C@H]1C(C)(C)CP(C)C: 6.6
- CC(=O)N[C@@H]1C[C@@]1(N)S[C@@H]1C[C@@H]1C(C)(C)CP(C)C: 5.3
- CC(=O)N[C@@H]1C[C@@]1(N)S[C@@H]1C[C@H]1C(C)(C)CP(C)C: 0.0
- CC(=O)N[C@@H]1C[C@@]1(N)S[C@H]1C[C@@H]1C(C)(C)CP(C)C: 0.4

C9H11NO3S (±0.6 kcal/mol)

- COC(=O)CC(=O)NCc1cccs1: 0.0
- C=Cc1cc(CO)cc(S(C)(=O)=O)n1: 35.0
- CS(=O)(=O)CC(=N)Oc1ccccc1: 23.3

C12H15N (±0.6 kcal/mol)

- CC1=CCC[C@@H]1c1ccc(N)cc1: 0.0
- NC/C=C(\c1ccccc1)C1CC1: 30.7

C11H15BrOS (±0.2 kcal/mol)

- C[S@@](=O)CC[C@@H](Br)Cc1ccccc1: 0.0
- C[S@@](=O)CC[C@H](Br)Cc1ccccc1: 0.2

C7H15NO (±0.19 kcal/mol)

- CC(C)[C@@H](O)/C=C/CN: 0.0
- CC(C)[C@@H](O)/C=C\CN: 1.7

C7H11NO4 (±0.2 kcal/mol)

- COC(=O)[C@@H](O)/C=C\C(=O)CN: 2.6
- COC(=O)[C@@H](O)/C=C/C(=O)CN: 0.0

C8H8FNO (±0.2 kcal/mol)

- FCO/C=C/c1ccncc1: 0.2
- FCO/C=C\c1ccncc1: 0.0

C11H10N2O (±0.2 kcal/mol)

- N#Cc1ccc(/N=C\C=C\CO)cc1: 1.3
- N#Cc1ccc(/N=C/C=C\CO)cc1: 0.9
- N#Cc1ccc(/N=C\C=C/CO)cc1: 4.2
- N#Cc1ccc(/N=C/C=C/CO)cc1: 0.0